## Proton affinities (calculated, gas phase, 298.15 K, machine-learned potential, ±0.03 eV)

### FC(F)(F)c1cnn[nH]1

ion formed              atom  proton affinity (eV)
FC(F)(F)c1c[nH+]n[nH]1  N     8.853
FC(F)(F)c1cn[nH+][nH]1  N     8.304

### CS(=O)(=O)CC(O)c1ccc(F)cc1

ion formed                       atom  proton affinity (eV)
CS(=O)(=[OH+])CC(O)c1ccc(F)cc1   O     8.795
CS(=O)(=O)CC([OH2+])c1ccc(F)cc1  O     8.666

### CC(NC1OCCCC1N(C)C)c1ncc([N+](=O)[O-])cc1[N+](=O)[O-]

ion formed                                                 atom  proton affinity (eV)
CC(NC1OCCCC1[NH+](C)C)c1ncc([N+](=O)[O-])cc1[N+](=O)[O-]   N     10.228
CC([NH2+]C1OCCCC1N(C)C)c1ncc([N+](=O)[O-])cc1[N+](=O)[O-]  N     10.142